# Calculated reaction enthalpies from bond strengths (isolated molecules, 298.15 K, bond dissociation enthalpies in kJ/mol, ±2 kJ/mol)

C=CC(C)CC(F)(F)F + N (ammonia) -> NF + C=CC(C)CC(F)F: ΔH 261.9 kJ/mol
  broken: F-C in C=CC(C)CC(F)(F)F 530.3, N-H in N (ammonia) 448.6
  formed: F-N in NF 291.8, C-H in C=CC(C)CC(F)F 425.2